Geometry (calculated, gas phase, Å, at the energy minimum):

C=C(F)/C=C\C(N)=O, C5H6FNO

14
C5H6FNO
C -1.260 2.328 -0.040
C -0.508 1.229 -0.056
F 0.716 1.267 0.504
C -0.883 -0.044 -0.643
C -0.172 -1.179 -0.682
C 1.209 -1.444 -0.167
N 1.364 -1.447 1.184
O 2.098 -1.749 -0.937
H -0.899 3.239 0.409
H -2.240 2.305 -0.488
H -1.849 -0.029 -1.129
H -0.585 -2.017 -1.227
H 2.309 -1.503 1.521
H 0.699 -0.955 1.752

Rotational constants (GHz): 4.325, 1.321, 1.162

C=C(F)/C=C\OC, C5H7FO

14
C5H7FO
C -0.052 -1.325 1.831
C -0.603 -0.113 1.875
F -1.149 0.302 3.044
C -0.734 0.900 0.847
C -0.270 0.837 -0.409
O 0.402 -0.227 -0.894
C 0.850 -0.070 -2.234
H -0.051 -1.945 2.713
H 0.386 -1.680 0.915
H -1.261 1.799 1.129
H -0.427 1.658 -1.099
H 1.357 -0.991 -2.501
H 0.006 0.089 -2.906
H 1.546 0.765 -2.312

Rotational constants (GHz): 7.452, 1.353, 1.154

C=C(F)/C=C\OC(F)(F)F, C5H4F4O

14
C5H4F4O
C -1.914 1.092 -0.466
C -1.405 1.157 0.762
F -2.042 1.912 1.685
C -0.223 0.532 1.331
C 0.668 -0.247 0.720
O 0.538 -0.569 -0.615
C 1.533 -1.324 -1.134
F 1.258 -1.531 -2.404
F 2.717 -0.723 -1.040
F 1.639 -2.501 -0.519
H -1.433 0.499 -1.223
H -2.814 1.638 -0.698
H -0.045 0.730 2.377
H 1.524 -0.665 1.226

Rotational constants (GHz): 3.272, 0.609, 0.564